Calculated bonds broken and formed (isolated molecules, 298.15 K, bond dissociation enthalpies in kJ/mol, ±2 kJ/mol)

C=Cc1cccc(NCc2ccccc2)c1 + chlorine (ClCl) → vinyl chloride (C=CCl) + Clc1cccc(NCc2ccccc2)c1; broken C-C in C=Cc1cccc(NCc2ccccc2)c1 486.4, Cl-Cl in chlorine (ClCl) 242.0; formed C-Cl in vinyl chloride (C=CCl) 396.0, C-Cl in Clc1cccc(NCc2ccccc2)c1 406.5; ΔH 728.4 - 802.5 = -74.1 kJ/mol

C=Cc1ncc(F)cn1 + chloromethane (CCl) → methane (C) + C=Cc1ncc(F)c(Cl)n1; broken H-C in C=Cc1ncc(F)cn1 446.9, C-Cl in chloromethane (CCl) 349.7; formed H-C in methane (C) 438.0, C-Cl in C=Cc1ncc(F)c(Cl)n1 379.3; ΔH 796.6 - 817.3 = -20.7 kJ/mol

CCc1cc2ccc(OC)cc2o1 + water (O) → methanol (CO) + COc1ccc2cc(C)oc2c1; broken C-C in CCc1cc2ccc(OC)cc2o1 309.0, O-H in water (O) 496.4; formed C-O in methanol (CO) 384.1, C-H in COc1ccc2cc(C)oc2c1 359.9; ΔH 805.4 - 744.0 = 61.4 kJ/mol